# Enthalpies of isomers of C11H17F (calculated, gas phase, 298.15 K, ±0.9 kJ/mol)

isomer,ΔH relative to the lowest isomer listed (kJ/mol)
C#C[C@@H]1CCCCC[C@H]1CCF,4.8
C#C[C@@H]1CCCCC[C@@H]1CCF,0.0